# Computed effects of one substituent (gas phase, 298.15 K, ±2 kJ/mol)

## Bond dissociation enthalpy

substituent: molecule; product; bond dissociation enthalpy (kJ/mol)
- carboxy: NCC(CCO)CC(=O)O; NC[CH]CCO + [CH2]C(=O)O; 342.2
- H: CC(CN)CCO; [CH3] + NC[CH]CCO; 366.2
- methoxycarbonyl: COC(=O)CC(CN)CCO; [CH2]C(=O)OC + NC[CH]CCO; 343.9
- mercapto: NCC(CS)CCO; NC[CH]CCO + [CH2]S; 339.8
- acetamido: CC(=O)NCC(CN)CCO; [CH2]NC(C)=O + NC[CH]CCO; 344.3
- propargyl: C#CCCC(CN)CCO; C#CC[CH2] + NC[CH]CCO; 363.1
- isopropenyl: C=C(C)CC(CN)CCO; [CH2]C(=C)C + NC[CH]CCO; 293.5

- H: Cc1cccc(CC(=O)O)c1; Cc1[c]ccc(CC(=O)O)c1 + [H]; 472.0
- ethyl: CCCc1cccc(CC(=O)O)c1; CCCc1[c]ccc(CC(=O)O)c1 + [H]; 472.1
- acetoxy: CC(=O)OCc1cccc(CC(=O)O)c1; CC(=O)OCc1[c]ccc(CC(=O)O)c1 + [H]; 472.5
- nitro: O=C(O)Cc1cccc(C[N+](=O)[O-])c1; O=C(O)Cc1cc[c]c(C[N+](=O)[O-])c1 + [H]; 475.9
- phenoxy: O=C(O)Cc1cccc(COc2ccccc2)c1; O=C(O)Cc1cc[c]c(COc2ccccc2)c1 + [H]; 473.5
- tert-butyl: CC(C)(C)Cc1cccc(CC(=O)O)c1; CC(C)(C)Cc1[c]ccc(CC(=O)O)c1 + [H]; 471.5
- chloro: O=C(O)Cc1cccc(CCl)c1; O=C(O)Cc1cc[c]c(CCl)c1 + [H]; 474.5

## Deprotonation enthalpy

substituent: molecule; product; deprotonation enthalpy (kJ/mol)
- methylsulfonyl: COc1cccc(C(=O)OCS(C)(=O)=O)c1; COc1cccc(C(=O)O[CH-]S(C)(=O)=O)c1; 1502.7
- cyano: COc1cccc(C(=O)OCC#N)c1; COc1cccc(C(=O)O[CH-]C#N)c1; 1509.1
- carboxy: COc1cccc(C(=O)OCC(=O)O)c1; COc1cccc(C(=O)O[CH-]C(=O)O)c1; 1502.3
- carbamoyl: COc1cccc(C(=O)OCC(N)=O)c1; COc1cccc(C(=O)O[CH-]C(N)=O)c1; 1526.9
- formyl: COc1cccc(C(=O)OCC=O)c1; COc1cccc(C(=O)O[CH-]C=O)c1; 1472.0
- acetyl: COc1cccc(C(=O)OCC(C)=O)c1; COc1cccc(C(=O)O[CH-]C(C)=O)c1; 1486.0
- methoxycarbonyl: COC(=O)COC(=O)c1cccc(OC)c1; COC(=O)[CH-]OC(=O)c1cccc(OC)c1; 1513.8
- nitro: COc1cccc(C(=O)OC[N+](=O)[O-])c1; COc1cccc(C(=O)O[CH-][N+](=O)[O-])c1; 1461.8